Enthalpies of isomers, calculated (gas phase, 298.15 K)

C12H13F3OS (±1.1 kJ/mol)

isomer: enthalpy above the lowest of these (kJ/mol)
C[S@](=O)[C@@H]1CC[C@@H]1c1ccc(C(F)(F)F)cc1: 14.7
C[S@](=O)[C@H]1CC[C@H]1c1ccc(C(F)(F)F)cc1: 9.4
C[S@](=O)[C@H]1CC[C@@H]1c1ccc(C(F)(F)F)cc1: 2.4
C[S@](=O)[C@@H]1CC[C@H]1c1ccc(C(F)(F)F)cc1: 0.0

C9H12O (±1.9 kJ/mol)

C#CC[C@H]1C=C(CCO)C1: 170.1
C#C[C@H]1CCC[C@@H]1C(C)=O: 18.3
OCCC1C=CC=CC=C1: 0.0

C10H18S (±2 kJ/mol)

CS/C=C(\C1CC1)C(C)(C)C: 110.8
CS/C(=C\C(C)(C)C)C1CC1: 108.6
CS[C@H]1CC[C@H](C2CCC2)C1: 50.4
CS[C@@H]1CC[C@@H](C2CC2)CC1: 35.0
CS[C@H]1CCC[C@@H](C2CC2)C1: 34.8
C=CC[C@@H]1CC[C@@H](SC)CC1: 10.8
C=C(C)[C@@H]1CC[C@@H](SC)CC1: 1.7
CC(C)(C)[C@H]1CCC=C[C@H]1S: 0.0

C8H10O2 (±0.8 kJ/mol)

C#CC[C@H](C=O)C[C@H]1CO1: 0.7
C#CC[C@H](C=O)C[C@@H]1CO1: 0.0